Reaction energies (calculated, isolated molecules, 298.15 K, from a machine-learned potential, ±3 kJ/mol)

reaction	type	heat of reaction (kJ/mol)
CC(=O)Cc1ccno1 + C -> CC + O=CCc1ccno1	exchange of groups with methane	44.0
CC(=O)Cc1ccon1 + O[N+](=O)[O-] -> CC(=O)Cc1cc([N+](=O)[O-])on1 + O	nitration of the aromatic ring with nitric acid	-88.2
CC(=O)Oc1ccno1 + C -> CC + O=COc1ccno1	exchange of groups with methane	46.0